Geometry (calculated, isolated molecules, Å, at the energy minimum)

CC(=O)O[C@@H](O)C(=O)CC(F)(F)F, C6H7F3O4:

Rotational constants (GHz): 1.037, 0.605, 0.465

20
CC(=O)O[C@@H](O)C(=O)CC(F)(F)F
O 1.806 1.830 -0.261
H -1.684 -2.572 -0.389
O 1.793 -0.646 1.722
H -0.310 3.145 1.583
C 0.741 1.835 0.285
F -0.209 -0.179 -2.053
H 1.504 -0.438 -0.256
O 0.151 0.708 0.785
F -1.588 -1.684 -2.735
C -0.136 3.026 0.516
C -0.640 -1.426 -1.833
C -1.174 -1.613 -0.436
H 0.343 3.910 0.112
C -0.126 -1.590 0.656
C 0.934 -0.487 0.669
H 1.360 -1.234 2.356
F 0.386 -2.249 -2.077
O -0.158 -2.386 1.563
H -1.893 -0.817 -0.245
H -1.100 2.868 0.037

CC(=O)O[C@@H](O)C(=O)CC(F)F, C6H8F2O4:

Rotational constants (GHz): 1.079, 0.778, 0.538

20
CC(=O)O[C@@H](O)C(=O)CC(F)F
H -3.143 -1.787 -0.396
C 1.028 -0.337 -1.237
H 2.172 0.215 1.812
H 0.731 2.302 1.865
C 0.355 1.288 1.980
C 1.210 0.246 1.302
O -0.410 -0.215 -1.251
H 1.730 0.977 -2.396
H 1.283 -1.371 -1.017
F 0.256 1.005 3.300
F -0.906 1.246 1.466
C 1.472 0.625 -0.136
C -1.124 -1.205 -0.664
H 0.727 -0.725 1.385
H -2.849 -0.031 -0.330
O 1.979 1.680 -0.441
H -2.829 -0.853 -1.885
C -2.590 -0.962 -0.830
O 1.530 0.033 -2.450
O -0.621 -2.129 -0.079

CC(=O)O[C@@H](O)C(=O)CS(C)(=O)=O, C6H10O6S:

Rotational constants (GHz): 1.344, 0.489, 0.471

23
CC(=O)O[C@@H](O)C(=O)CS(C)(=O)=O
C 0.945 1.508 -0.112
C 1.264 0.028 -0.379
O -1.409 0.399 -0.356
C 1.793 -0.789 0.784
H -1.718 1.664 -3.098
H 1.847 2.074 -0.349
S 0.535 -1.593 1.776
H -2.148 2.981 -2.014
H -1.141 -3.058 1.213
O 1.223 -2.501 2.640
C -0.414 -2.512 0.615
H 2.329 -0.176 1.509
O 0.612 1.793 1.188
O -0.002 1.991 -1.065
H 0.007 1.116 1.535
H -3.089 1.462 -1.984
O -0.303 -0.572 2.346
C -1.175 1.333 -1.084
O 1.190 -0.446 -1.486
C -2.105 1.899 -2.108
H -0.912 -1.821 -0.058
H 0.241 -3.200 0.090
H 2.431 -1.580 0.398